Relaxed molecules, calculated positions (Å). Atoms in the order of the SMILES, hydrogens last

22
C10H10N2
C 2.566 0.918 -1.135
C 2.450 0.863 0.363
C 3.617 1.282 1.088
N 4.577 1.624 1.639
C 1.372 0.494 1.083
C 0.086 0.004 0.593
C -0.065 -0.750 -0.577
C -1.311 -1.197 -0.986
C -2.455 -0.903 -0.240
N -3.697 -1.394 -0.626
C -2.312 -0.172 0.942
C -1.062 0.259 1.351
H 3.181 1.768 -1.426
H 1.586 1.021 -1.593
H 3.042 0.020 -1.530
H 1.451 0.594 2.160
H 0.801 -1.023 -1.161
H -1.400 -1.792 -1.886
H -3.789 -1.594 -1.606
H -4.486 -0.883 -0.269
H -3.184 0.045 1.545
H -0.971 0.816 2.274

Bonds of each atom but hydrogen, with their lengths:
C1: C2 1.503, H13 1.089, H14 1.087, H15 1.090
C2: C1 1.503, C3 1.436, C5 1.348
C3: C2 1.436, N4 1.159
N4: C3 1.159
C5: C2 1.348, C6 1.461, H16 1.085
C6: C5 1.461, C7 1.400, C12 1.399
C7: C6 1.400, C8 1.385, H17 1.080
C8: C7 1.385, C9 1.397, H18 1.083
C9: C8 1.397, N10 1.390, C11 1.397
N10: C9 1.390, H19 1.004, H20 1.006
C11: C9 1.397, C12 1.384, H21 1.082
C12: C6 1.399, C11 1.384, H22 1.082

Double bond: C2=C5
Triple bond: C3#N4
Aromatic bonds: C6:C7, C6:C12, C7:C8, C8:C9, C9:C11, C11:C12

SMILES: C/C(C#N)=C\c1ccc(N)cc1

---

30
C12H15FO2
C 2.286 0.598 1.758
C 1.080 0.455 1.216
C 0.702 0.884 -0.178
C 0.392 -0.328 -1.070
C -0.561 -1.319 -0.459
C -0.089 -2.525 0.057
C -0.951 -3.447 0.643
C -2.297 -3.140 0.705
F -3.140 -4.022 1.268
C -2.805 -1.956 0.202
C -1.928 -1.049 -0.382
O -0.489 1.646 -0.165
C -0.428 2.814 0.638
O 1.777 1.634 -0.687
C 1.611 2.114 -2.009
H 3.092 1.063 1.212
H 2.479 0.251 2.763
H 0.276 -0.014 1.770
H -0.022 0.051 -2.004
H 1.342 -0.814 -1.289
H 0.968 -2.748 0.005
H -0.595 -4.384 1.043
H -3.866 -1.758 0.266
H -2.304 -0.115 -0.772
H -0.292 2.567 1.692
H -1.380 3.321 0.506
H 0.384 3.468 0.322
H 0.635 2.583 -2.142
H 1.730 1.317 -2.745
H 2.392 2.853 -2.163

Bonds of each atom but hydrogen, with their lengths:
C1: C2 1.330, H16 1.079, H17 1.081
C2: C1 1.330, C3 1.507, H18 1.083
C3: C2 1.507, C4 1.536, O12 1.414, O14 1.406
C4: C3 1.536, C5 1.505, H19 1.090, H20 1.089
C5: C4 1.505, C6 1.394, C11 1.396
C6: C5 1.394, C7 1.392, H21 1.082
C7: C6 1.392, C8 1.382, H22 1.079
C8: C7 1.382, F9 1.344, C10 1.383
F9: C8 1.344
C10: C8 1.383, C11 1.390, H23 1.081
C11: C5 1.396, C10 1.390, H24 1.080
O12: C3 1.414, C13 1.419
C13: O12 1.419, H25 1.091, H26 1.087, H27 1.089
O14: C3 1.406, C15 1.416
C15: O14 1.416, H28 1.091, H29 1.091, H30 1.086

Double bond: C1=C2
Aromatic bonds: C5:C6, C5:C11, C6:C7, C7:C8, C8:C10, C10:C11

SMILES: C=CC(Cc1ccc(F)cc1)(OC)OC

---

29
C12H12N2O3
N -3.386 2.806 0.560
C -2.220 2.048 0.660
C -2.220 0.828 1.342
C -1.074 0.051 1.393
C 0.104 0.459 0.769
C 1.308 -0.455 0.795
C 2.596 0.328 0.569
O 3.118 1.120 1.309
N 3.066 -0.003 -0.693
C 2.343 -0.991 -1.336
O 2.531 -1.371 -2.464
C 1.322 -1.516 -0.336
C 0.006 -1.838 -0.976
C -0.238 -3.164 -1.529
O -0.795 -2.783 -0.264
C 0.098 1.674 0.088
C -1.045 2.460 0.031
H -3.231 3.786 0.391
H -4.041 2.663 1.310
H -3.124 0.489 1.831
H -1.101 -0.897 1.915
H 1.366 -0.928 1.773
H 3.871 0.439 -1.106
H 1.738 -2.449 0.052
H -0.551 -0.999 -1.379
H 0.546 -3.909 -1.481
H -0.959 -3.280 -2.327
H 0.996 2.034 -0.398
H -1.024 3.402 -0.500

Bonds of each atom but hydrogen, with their lengths:
N1: C2 1.394, H18 1.006, H19 1.006
C2: N1 1.394, C3 1.398, C17 1.395
C3: C2 1.398, C4 1.386, H20 1.082
C4: C3 1.386, C5 1.394, H21 1.083
C5: C4 1.394, C6 1.512, C16 1.393
C6: C5 1.512, C7 1.524, C12 1.551, H22 1.088
C7: C6 1.524, O8 1.203, N9 1.387
O8: C7 1.203
N9: C7 1.387, C10 1.383, H23 1.007
C10: N9 1.383, O11 1.205, C12 1.523
O11: C10 1.205
C12: C6 1.551, C10 1.523, C13 1.498, H24 1.093
C13: C12 1.498, C14 1.457, O15 1.429, H25 1.085
C14: C13 1.457, O15 1.434, H26 1.083, H27 1.082
O15: C13 1.429, C14 1.434
C16: C5 1.393, C17 1.388, H28 1.083
C17: C2 1.395, C16 1.388, H29 1.082

Double bonds: C7=O8, C10=O11
Aromatic bonds: C2:C3, C2:C17, C3:C4, C4:C5, C5:C16, C16:C17

SMILES: Nc1ccc([C@@H]2C(=O)NC(=O)[C@@H]2[C@H]2CO2)cc1

---

19
C5H11ClO2
C 0.550 0.303 -2.607
O 0.888 -0.748 -1.722
O 0.988 -0.128 -0.416
C -0.150 -0.563 0.330
C -0.038 -2.028 0.695
C -0.178 0.339 1.550
C -0.341 1.809 1.225
Cl -1.925 2.142 0.456
H 1.332 1.061 -2.622
H 0.469 -0.168 -3.584
H -0.404 0.756 -2.332
H -1.042 -0.389 -0.277
H 0.065 -2.630 -0.205
H -0.930 -2.353 1.230
H 0.833 -2.196 1.328
H 0.759 0.217 2.098
H -0.988 0.013 2.204
H 0.417 2.146 0.526
H -0.306 2.417 2.122

Bonds of each atom but hydrogen, with their lengths:
C1: O2 1.415, H9 1.089, H10 1.088, H11 1.091
O2: C1 1.415, O3 1.449
O3: O2 1.449, C4 1.429
C4: O3 1.429, C5 1.514, C6 1.517, H12 1.093
C5: C4 1.514, H13 1.088, H14 1.090, H15 1.090
C6: C4 1.517, C7 1.514, H16 1.092, H17 1.091
C7: C6 1.514, Cl8 1.792, H18 1.085, H19 1.084
Cl8: C7 1.792

SMILES: COO[C@@H](C)CCCl

---

29
C11H15NO2
C -2.308 -0.294 -1.637
N -1.717 0.057 -0.359
C -0.933 -0.974 0.300
C 0.378 -1.269 -0.380
C 1.027 -2.596 -0.113
C 0.438 -2.307 -1.466
C -1.693 1.373 -0.016
O -2.213 2.237 -0.706
C -0.990 1.767 1.280
C 0.493 1.714 1.148
C 1.372 2.346 0.330
C 2.669 1.825 0.649
C 2.476 0.918 1.635
O 1.155 0.835 1.956
H -1.566 -0.294 -2.437
H -3.080 0.429 -1.876
H -2.741 -1.291 -1.560
H -1.535 -1.888 0.320
H -0.754 -0.687 1.333
H 1.039 -0.418 -0.482
H 2.101 -2.625 -0.018
H 0.495 -3.287 0.525
H 1.115 -2.142 -2.289
H -0.482 -2.810 -1.726
H -1.315 2.785 1.481
H -1.295 1.140 2.116
H 1.120 3.085 -0.411
H 3.611 2.095 0.208
H 3.135 0.281 2.195

Bonds of each atom but hydrogen, with their lengths:
C1: N2 1.451, H15 1.091, H16 1.084, H17 1.090
N2: C1 1.451, C3 1.453, C7 1.360
C3: N2 1.453, C4 1.506, H18 1.095, H19 1.087
C4: C3 1.506, C5 1.501, C6 1.503, H20 1.082
C5: C4 1.501, C6 1.504, H21 1.079, H22 1.081
C6: C4 1.503, C5 1.504, H23 1.078, H24 1.080
C7: N2 1.360, O8 1.222, C9 1.526
O8: C7 1.222
C9: C7 1.526, C10 1.490, H25 1.087, H26 1.089
C10: C9 1.490, C11 1.357, O14 1.365
C11: C10 1.357, C12 1.434, H27 1.076
C12: C11 1.434, C13 1.354, H28 1.075
C13: C12 1.354, O14 1.362, H29 1.074
O14: C10 1.365, C13 1.362

Double bond: C7=O8
Aromatic bonds: C10:C11, C10:O14, C11:C12, C12:C13, C13:O14

SMILES: CN(CC1CC1)C(=O)Cc1ccco1

---

26
C10H11NO3S
C 2.803 1.675 -1.099
S 1.394 1.212 -0.093
O 0.470 2.374 -0.074
C 0.660 -0.007 -1.242
C 0.222 0.677 -2.531
O 0.918 0.998 -3.450
O -1.107 0.873 -2.509
C -1.668 0.436 -1.260
C -0.664 -0.579 -0.710
C -0.764 -0.872 0.762
C -0.627 -2.183 1.211
C -0.711 -2.453 2.571
N -0.926 -1.518 3.499
C -1.058 -0.263 3.062
C -0.987 0.111 1.725
H 2.469 2.041 -2.066
H 3.459 0.813 -1.209
H 3.309 2.456 -0.537
H 1.424 -0.757 -1.438
H -2.639 -0.004 -1.472
H -1.775 1.303 -0.613
H -0.819 -1.518 -1.246
H -0.463 -2.991 0.511
H -0.606 -3.467 2.932
H -1.231 0.488 3.822
H -1.083 1.153 1.456

Bonds of each atom but hydrogen, with their lengths:
C1: S2 1.792, H16 1.087, H17 1.089, H18 1.087
S2: C1 1.792, O3 1.485, C4 1.829
O3: S2 1.485
C4: S2 1.829, C5 1.524, C9 1.537, H19 1.088
C5: C4 1.524, O6 1.197, O7 1.344
O6: C5 1.197
O7: C5 1.344, C8 1.437
C8: O7 1.437, C9 1.530, H20 1.087, H21 1.087
C9: C4 1.537, C8 1.530, C10 1.504, H22 1.092
C10: C9 1.504, C11 1.393, C15 1.394
C11: C10 1.393, C12 1.389, H23 1.082
C12: C11 1.389, N13 1.335, H24 1.081
N13: C12 1.335, C14 1.335
C14: N13 1.335, C15 1.390, H25 1.082
C15: C10 1.394, C14 1.390, H26 1.080

Double bonds: S2=O3, C5=O6
Aromatic bonds: C10:C11, C10:C15, C11:C12, C12:N13, N13:C14, C14:C15

SMILES: C[S@@](=O)[C@@H]1C(=O)OC[C@@H]1c1ccncc1

---

10
C2H3N3O2
N 2.210 -0.159 1.785
N 1.659 -0.007 0.807
C 1.036 0.134 -0.332
C -0.292 -0.474 -0.491
N -1.425 0.366 0.096
O -2.501 0.301 -0.475
O -1.189 0.998 1.108
H 1.445 0.875 -0.995
H -0.383 -1.426 0.028
H -0.558 -0.608 -1.533

Bonds of each atom but hydrogen, with their lengths:
N1: N2 1.133
N2: N1 1.133, C3 1.306
C3: N2 1.306, C4 1.469, H8 1.075
C4: C3 1.469, N5 1.528, H9 1.088, H10 1.084
N5: C4 1.528, O6 1.220, O7 1.216
O6: N5 1.220
O7: N5 1.216

Double bonds: N1=N2, N2=C3, N5=O6

SMILES: [N-]=[N+]=CC[N+](=O)[O-]

---

30
C10H18ClN
C 1.038 3.617 0.489
C 1.077 2.578 -0.343
C -0.112 2.111 -1.135
C 0.127 2.173 -2.634
Cl 1.414 1.033 -3.142
N -0.555 0.769 -0.785
C -0.989 0.572 0.524
C -0.930 -0.555 1.248
C -0.311 -1.881 0.855
C 1.197 -1.741 0.614
C -0.515 -2.862 2.009
C -0.987 -2.460 -0.392
H 0.132 4.194 0.623
H 1.905 3.916 1.060
H 1.986 1.999 -0.456
H -0.947 2.792 -0.937
H -0.769 1.882 -3.173
H 0.454 3.162 -2.935
H 0.090 0.068 -1.117
H -1.470 1.443 0.951
H -1.397 -0.507 2.224
H 1.632 -2.715 0.383
H 1.690 -1.345 1.501
H 1.431 -1.076 -0.219
H -0.038 -2.495 2.919
H -1.578 -2.997 2.216
H -0.088 -3.836 1.769
H -2.052 -2.608 -0.212
H -0.890 -1.804 -1.258
H -0.544 -3.425 -0.647

Bonds of each atom but hydrogen, with their lengths:
C1: C2 1.332, H13 1.082, H14 1.080
C2: C1 1.332, C3 1.503, H15 1.084
C3: C2 1.503, C4 1.519, N6 1.456, H16 1.096
C4: C3 1.519, Cl5 1.793, H17 1.085, H18 1.084
Cl5: C4 1.793
N6: C3 1.456, C7 1.393, H19 1.009
C7: N6 1.393, C8 1.341, H20 1.083
C8: C7 1.341, C9 1.515, H21 1.083
C9: C8 1.515, C10 1.534, C11 1.528, C12 1.532
C10: C9 1.534, H22 1.091, H23 1.089, H24 1.091
C11: C9 1.528, H25 1.091, H26 1.091, H27 1.090
C12: C9 1.532, H28 1.090, H29 1.091, H30 1.092

Double bonds: C1=C2, C7=C8

SMILES: C=C[C@@H](CCl)N/C=C\C(C)(C)C